Enthalpies of homolysis (computed, isolated molecules, 298.15 K, some bonds left out, from a machine-learned potential, ±0.5 kcal/mol)

**O=C1CCCN1S**

bond: radicals formed; enthalpy of homolysis (kcal/mol)
N-S: O=C1CCC[N]1 + [SH]; 71.0
C-H: O=C1[CH]CCN1S + [H]; 95.0
C-H: O=C1C[CH]CN1S + [H]; 98.4
C-H: O=C1CC[CH]N1S + [H]; 94.1
S-H: O=C1CCCN1[S] + [H]; 74.8

**C[N+]([O-])=CCl**

C-Cl: [CH]=[N+](C)[O-] + [Cl]; 96.2
C-H: [CH2][N+]([O-])=CCl + [H]; 95.3
C-H: C[N+]([O-])=[C]Cl + [H]; 111.9

**C[N+](C)([O-])CCC1CC1**

C-C: [CH2][N+](C)(C)[O-] + [CH2]C1CC1; 87.9
C-C: [CH2]C[N+](C)(C)[O-] + [CH]1CC1; 98.5
C-H: [CH2][N+](C)([O-])CCC1CC1 + [H]; 101.9
C-H: C[N+](C)([O-])[CH]CC1CC1 + [H]; 100.1
C-H: C[N+](C)([O-])C[CH]C1CC1 + [H]; 96.3
C-H: C[N+](C)([O-])CC[C]1CC1 + [H]; 106.0
C-H: C[N+](C)([O-])CCC1[CH]C1 + [H]; 108.9

**C#Cc1nc[nH]n1**

C-C: [C]#C + [c]1nc[nH]n1; 143.3
C-H: C#Cc1n[c][nH]n1 + [H]; 118.5
N-H: C#CC1=N[N]C=N1 + [H]; 104.4

**Cn1nnc2c1OC2**

C-N: [CH3] + C1OC2=C1N=N[N]2; 77.0
C-H: [CH2]n1nnc2c1OC2 + [H]; 95.7
C-H: Cn1nnc2c1O[CH]2 + [H]; 99.9

**CCCC=CC(C)=O**

C-C: [CH3] + [CH2]CC=CC(C)=O; 90.2
C-C: [CH2]C + [CH2]C=CC(C)=O; 71.9
C-C: [CH2]CC + [CH]=CC(C)=O; 101.3
C-C: [CH]=CCCC + C[C]=O; 96.8
C-C: CCCC=C[C]=O + [CH3]; 83.9
C-H: [CH2]CCC=CC(C)=O + [H]; 101.5
C-H: C[CH]CC=CC(C)=O + [H]; 99.0
C-H: CC[CH]C=CC(C)=O + [H]; 82.8
C-H: CCC[C]=CC(C)=O + [H]; 107.6
C-H: CCCC=[C]C(C)=O + [H]; 109.7
C-H: [CH2]C(=O)C=CCCC + [H]; 96.3

**O=C(O)CC1=CCC1**

C-O: O=[C]CC1=CCC1 + [OH]; 108.9
C-C: O=[C]O + [CH2]C1=CCC1; 77.2
C-C: [CH2]C(=O)O + [C]1=CCC1; 99.5
O-H: [O]C(=O)CC1=CCC1 + [H]; 109.4
C-H: O=C(O)[CH]C1=CCC1 + [H]; 80.4
C-H: O=C(O)CC1=[C]CC1 + [H]; 111.6
C-H: O=C(O)CC1=C[CH]C1 + [H]; 91.6
C-H: O=C(O)CC1=CC[CH]1 + [H]; 92.5

**COCC(O)C(C)=O**

C-O: [CH3] + CC(=O)C(O)C[O]; 83.8
C-O: C[O] + [CH2]C(O)C(C)=O; 85.8
C-C: [CH2]OC + CC(=O)[CH]O; 68.5
C-O: COC[CH]C(C)=O + [OH]; 89.8
C-C: COC[CH]O + C[C]=O; 80.0
C-C: COCC(O)[C]=O + [CH3]; 86.7
C-H: [CH2]OCC(O)C(C)=O + [H]; 96.6
C-H: CO[CH]C(O)C(C)=O + [H]; 95.2
C-H: COC[C](O)C(C)=O + [H]; 80.8
O-H: COCC([O])C(C)=O + [H]; 107.9
C-H: [CH2]C(=O)C(O)COC + [H]; 95.8